# Reaction energies (computed, gas phase, 298.15 K, machine-learned potential, ±0.6 kcal/mol)

| reaction | heat of reaction (kcal/mol) | Gibbs energy of reaction (kcal/mol) |
| --- | --- | --- |
| NC(=O)c1coc(Cl)c1N + hydrogen chloride, Cl → NC(=O)c1cocc1N + chlorine, ClCl | 27.2 | 26.8 |
| Cc1cocc1N + formamide, NC=O → NC(=O)c1cocc1N + methane, C | -11.0 | -8.0 |
| NC(=O)c1c(N)coc1[N+](=O)[O-] + water, O → NC(=O)c1cocc1N + nitric acid, O[N+](=O)[O-] | 25.7 | 23.8 |
| NC(=O)c1coc([N+](=O)[O-])c1N + water, O → NC(=O)c1cocc1N + nitric acid, O[N+](=O)[O-] | 32.0 | 30.7 |
| NC(=O)c1c(N)coc1Cl + hydrogen chloride, Cl → NC(=O)c1cocc1N + chlorine, ClCl | 27.7 | 27.4 |
| ammonia, N + Nc1cocc1C(=O)O → NC(=O)c1cocc1N + water, O | -0.2 | -0.3 |